# Bond dissociation enthalpy by substituent (calculated, isolated molecules, 298.15 K, ±3 kJ/mol)

substituent      molecule                 product                           bond dissociation enthalpy (kJ/mol)
phenyl           OCc1cccc(OCc2ccccc2)c1   OCc1cccc(O[CH]c2ccccc2)c1 + [H]   357
carboxy          O=C(O)COc1cccc(CO)c1     O=C(O)[CH]Oc1cccc(CO)c1 + [H]     374
methylthio       CSCOc1cccc(CO)c1         CS[CH]Oc1cccc(CO)c1 + [H]         391
dimethylamino    CN(C)COc1cccc(CO)c1      CN(C)[CH]Oc1cccc(CO)c1 + [H]      394
amino            NCOc1cccc(CO)c1          N[CH]Oc1cccc(CO)c1 + [H]          400
ethyl            CCCOc1cccc(CO)c1         CC[CH]Oc1cccc(CO)c1 + [H]         404
benzyl           OCc1cccc(OCCc2ccccc2)c1  OCc1cccc(O[CH]Cc2ccccc2)c1 + [H]  405
trifluoromethyl  OCc1cccc(OCC(F)(F)F)c1   OCc1cccc(O[CH]C(F)(F)F)c1 + [H]   407